Bonds broken and formed, calculated (gas phase, 298.15 K, bond dissociation enthalpies in kJ/mol, ±2 kJ/mol)

CCOC(=S)CC(N)=O + Cl -> NC(=O)CC(=S)OCCl + C; broken C-C in CCOC(=S)CC(N)=O 380, Cl-H in Cl 431; formed C-Cl in NC(=O)CC(=S)OCCl 340, C-H in C 438; ΔH 811 - 778 = 33 kJ/mol

N#CCN=CC=CCO + ClCl -> N#CC(Cl)N=CC=CCO + Cl; broken C-H in N#CCN=CC=CCO 331, Cl-Cl in ClCl 242; formed C-Cl in N#CC(Cl)N=CC=CCO 251, H-Cl in Cl 431; ΔH 573 - 682 = -109 kJ/mol

c1ccc(CC2CCCC(C3CC3)N2)cc1 + F -> FCc1ccccc1 + C1CCC(C2CC2)NC1; broken C-C in c1ccc(CC2CCCC(C3CC3)N2)cc1 305, F-H in F 570; formed C-F in FCc1ccccc1 414, C-H in C1CCC(C2CC2)NC1 384; ΔH 875 - 798 = 77 kJ/mol